**Proton affinities of CS(=O)C(O)CCC(=O)O, calculated (gas phase, 298.15 K, from a machine-learned potential, ±2 kJ/mol)**

ion formed	atom	proton affinity (kJ/mol)
CS(=[OH+])C(O)CCC(=O)O	O	917